Enthalpies of homolysis of OB(O)CF, computed (isolated molecules, 298.15 K, ±1.7 kJ/mol):

bond,radicals formed,enthalpy of homolysis (kJ/mol)
B-O,[OH] (hydroxyl radical) + O[B]CF,630
O-H,[O]B(O)CF + [H] (hydrogen atom),489
C-F,[CH2]B(O)O + [F] (fluorine atom),445
C-B,O[B]O + [CH2]F,434
C-H,OB(O)[CH]F + [H] (hydrogen atom),390